Proton affinities, computed (gas phase, 298.15 K, ±2 kJ/mol)

NC(C(=O)OCC1CC1)C(F)(F)F

| ion formed | atom | proton affinity (kJ/mol) |
| --- | --- | --- |
| [NH3+]C(C(=O)OCC1CC1)C(F)(F)F | N | 875 |
| NC(C(=[OH+])OCC1CC1)C(F)(F)F | O | 814 |

NC(C(=O)OCC1CC1)[N+](=O)[O-]

| ion formed | atom | proton affinity (kJ/mol) |
| --- | --- | --- |
| [NH3+]C(C(=O)OCC1CC1)[N+](=O)[O-] | N | 850 |
| NC(C(=[OH+])OCC1CC1)[N+](=O)[O-] | O | 820 |

NC(C(=O)OCC1CC1)c1ccccc1

| ion formed | atom | proton affinity (kJ/mol) |
| --- | --- | --- |
| [NH3+]C(C(=O)OCC1CC1)c1ccccc1 | N | 941 |
| NC(C(=[OH+])OCC1CC1)c1ccccc1 | O | 904 |

NC(C(=O)OCC=O)C1CC1

| ion formed | atom | proton affinity (kJ/mol) |
| --- | --- | --- |
| [NH3+]C(C(=O)OCC=O)C1CC1 | N | 936 |

NC(C(=O)OCC=O)c1ccccc1

| ion formed | atom | proton affinity (kJ/mol) |
| --- | --- | --- |
| [NH3+]C(C(=O)OCC=O)c1ccccc1 | N | 935 |

NC(C(=O)OCCO)C(F)(F)F

| ion formed | atom | proton affinity (kJ/mol) |
| --- | --- | --- |
| [NH3+]C(C(=O)OCCO)C(F)(F)F | N | 873 |
| NC(C(=[OH+])OCCO)C(F)(F)F | O | 849 |

NC(C(=O)OCCO)C1CC1

| ion formed | atom | proton affinity (kJ/mol) |
| --- | --- | --- |
| [NH3+]C(C(=O)OCCO)C1CC1 | N | 936 |
| NC(C(=[OH+])OCCO)C1CC1 | O | 902 |

NC(C(=O)OCCO)c1ccccc1

| ion formed | atom | proton affinity (kJ/mol) |
| --- | --- | --- |
| [NH3+]C(C(=O)OCCO)c1ccccc1 | N | 938 |
| NC(C(=[OH+])OCCO)c1ccccc1 | O | 902 |

NC(C(=O)OCCc1ccccc1)C(F)(F)F

| ion formed | atom | proton affinity (kJ/mol) |
| --- | --- | --- |
| [NH3+]C(C(=O)OCCc1ccccc1)C(F)(F)F | N | 895 |
| NC(C(=[OH+])OCCc1ccccc1)C(F)(F)F | O | 859 |

NC(C(=O)OCCl)C(F)(F)F

| ion formed | atom | proton affinity (kJ/mol) |
| --- | --- | --- |
| [NH3+]C(C(=O)OCCl)C(F)(F)F | N | 849 |
| NC(C(=[OH+])OCCl)C(F)(F)F | O | 811 |

NC(C(=O)OCCl)C1CC1

| ion formed | atom | proton affinity (kJ/mol) |
| --- | --- | --- |
| [NH3+]C(C(=O)OCCl)C1CC1 | N | 917 |

NC(C(=O)OCCl)c1ccccc1

| ion formed | atom | proton affinity (kJ/mol) |
| --- | --- | --- |
| [NH3+]C(C(=O)OCCl)c1ccccc1 | N | 917 |